# Bond strengths (computed, gas phase, 298.15 K, some bonds left out, from a machine-learned potential, ±0.5 kcal/mol)

## CN(C)C(O)C(=O)CO

bond	radicals formed	bond dissociation enthalpy (kcal/mol)
C-N	C[N]C + O=C([CH]O)CO	66.7
C-H	CN(C)[C](O)C(=O)CO + hydrogen atom, [H]	77.2
C-H	CN(C)C(O)C(=O)[CH]O + hydrogen atom, [H]	78.2
C-O	CN(C)[CH]C(=O)CO + hydroxyl radical, [OH]	78.8
C-N	methyl radical, [CH3] + C[N]C(O)C(=O)CO	80.5
C-C	CN(C)[CH]O + O=[C]CO	82.6
C-C	CN(C)C(O)[C]=O + [CH2]O	85.6
C-O	[CH2]C(=O)C(O)N(C)C + hydroxyl radical, [OH]	88.8
C-H	[CH2]N(C)C(O)C(=O)CO + hydrogen atom, [H]	95.0
O-H	CN(C)C(O)C(=O)C[O] + hydrogen atom, [H]	108.3

## COc1ccc(C(O)C(=O)CO)cc1

bond	radicals formed	bond dissociation enthalpy (kcal/mol)
C-O	methyl radical, [CH3] + [O]c1ccc(C(O)C(=O)CO)cc1	65.7
C-C	COc1ccc([CH]O)cc1 + O=[C]CO	72.7
C-H	COc1ccc([C](O)C(=O)CO)cc1 + hydrogen atom, [H]	73.7
C-O	COc1ccc([CH]C(=O)CO)cc1 + hydroxyl radical, [OH]	77.3
C-H	COc1ccc(C(O)C(=O)[CH]O)cc1 + hydrogen atom, [H]	80.6
C-C	COc1ccc(C(O)[C]=O)cc1 + [CH2]O	85.2
C-C	COc1cc[c]cc1 + O=C([CH]O)CO	85.8
C-O	[CH2]C(=O)C(O)c1ccc(OC)cc1 + hydroxyl radical, [OH]	88.8
C-H	[CH2]Oc1ccc(C(O)C(=O)CO)cc1 + hydrogen atom, [H]	97.9
C-O	methoxy radical, C[O] + O=C(CO)C(O)c1cc[c]cc1	102.3
O-H	COc1ccc(C(O)C(=O)C[O])cc1 + hydrogen atom, [H]	107.7
O-H	COc1ccc(C([O])C(=O)CO)cc1 + hydrogen atom, [H]	107.7
C-H	COc1c[c]c(C(O)C(=O)CO)cc1 + hydrogen atom, [H]	112.6
C-H	COc1[c]cc(C(O)C(=O)CO)cc1 + hydrogen atom, [H]	112.9

## CS(=O)C(O)C(=O)CO

bond	radicals formed	bond dissociation enthalpy (kcal/mol)
C-S	C[S]=O + O=C([CH]O)CO	38.5
C-S	methyl radical, [CH3] + O=[S]C(O)C(=O)CO	57.6
C-H	CS(=O)C(O)C(=O)[CH]O + hydrogen atom, [H]	81.8
C-C	CS(=O)[CH]O + O=[C]CO	81.9
C-H	CS(=O)[C](O)C(=O)CO + hydrogen atom, [H]	83.2
C-C	CS(=O)C(O)[C]=O + [CH2]O	87.2
C-O	[CH2]C(=O)C(O)S(C)=O + hydroxyl radical, [OH]	90.8
C-O	CS(=O)[CH]C(=O)CO + hydroxyl radical, [OH]	93.1
C-H	[CH2]S(=O)C(O)C(=O)CO + hydrogen atom, [H]	101.8
O-H	CS(=O)C(O)C(=O)C[O] + hydrogen atom, [H]	110.8